**Reaction enthalpies from bond strengths, calculated (gas phase, 298.15 K, bond dissociation enthalpies in kcal/mol, from a machine-learned potential, ±0.5 kcal/mol)**

Brn1cccc1 + hydrogen fluoride (F) → Fn1cccc1 + hydrogen bromide (Br): ΔH 33.6 kcal/mol
  broken: N-Br in Brn1cccc1 38.6, F-H in hydrogen fluoride (F) 136.3
  formed: N-F in Fn1cccc1 54.1, Br-H in hydrogen bromide (Br) 87.2

CC(=O)C1CC(Cc2ccccc2)CCC1=O + water (O) → O=C(O)C1CC(Cc2ccccc2)CCC1=O + methane (C): ΔH -10.5 kcal/mol
  broken: C-C in CC(=O)C1CC(Cc2ccccc2)CCC1=O 84.9, O-H in water (O) 118.6
  formed: C-O in O=C(O)C1CC(Cc2ccccc2)CCC1=O 109.3, C-H in methane (C) 104.7